## Reaction enthalpies from bond strengths (calculated, isolated molecules, 298.15 K, bond dissociation enthalpies in kcal/mol, from a machine-learned potential, ±0.5 kcal/mol)

C=CCCSC(=O)CCOC + C → COCCC(C)=O + C=CCCS
Broken: C-S in C=CCCSC(=O)CCOC 76.8, C-H in C 104.7
Formed: C-C in COCCC(C)=O 84.9, S-H in C=CCCS 87.6
ΔH = 181.5 - 172.5 = 9.0 kcal/mol